Acidities, computed (gas phase, 298.15 K, machine-learned potential, ±0.03 eV):

COC1(S(=O)(=O)c2nc(C(N)=O)no2)CCCC2CCC21O

{"ion_formed": "COC1(S(=O)(=O)c2nc(C([NH-])=O)no2)CCCC2CCC21O", "atom": "N", "deprotonation_enthalpy_ev": 15.076}

COC1(S(C)(=O)=O)SCNC2CCCC21

{"ion_formed": "[CH2-]S(=O)(=O)C1(OC)SCNC2CCCC21", "atom": "C", "deprotonation_enthalpy_ev": 15.556}